# Reaction enthalpies from bond strengths (computed, isolated molecules, 298.15 K, bond dissociation enthalpies in kJ/mol, ±1.8 kJ/mol)

CC1CN1 + BrBr → CC1NC1Br + Br
Broken: C-H in CC1CN1 438, Br-Br in BrBr 192
Formed: C-Br in CC1NC1Br 312, H-Br in Br 365
ΔH = 630 - 677 = -47 kJ/mol